## Calculated tautomers (isolated molecules, 298.15 K, from a machine-learned potential, ±1.5 kJ/mol)

| tautomer A | tautomer B | ΔH (A to B) (kJ/mol) | ΔG (A to B) (kJ/mol) | B at equilibrium (%) |
| --- | --- | --- | --- | --- |
| COC(=O)C=CS | COC(=O)CC=S | 26 | 22 | <1 |
| COC(O)=CC=S | COC(=O)CC=S | -10 | -17 | >99 |
| COC(S)=CBr | COC(=S)CBr | -59 | -59 | >99 |
| COC(S)=CC(F)(F)F | COC(=S)CC(F)(F)F | -61 | -58 | >99 |
| COC(S)=CC(F)F | COC(=S)CC(F)F | -59 | -57 | >99 |
| COC(=S)CC(=N)O | COC(=S)CC(N)=O | -52 | -52 | >99 |
| COC(S)=CC(=N)O | COC(=S)CC(N)=O | -99 | -100 | >99 |
| COC(=S)C=C(N)O | COC(=S)CC(N)=O | -16 | -19 | >99 |
| COC(S)=CC1CCC1 | COC(=S)CC1CCC1 | -59 | -56 | >99 |